**Reaction enthalpies from bond strengths (calculated, isolated molecules, 298.15 K, bond dissociation enthalpies in kJ/mol, ±2 kJ/mol)**

C=NCCCO + CCl -> C + C=NCC(Cl)CO: ΔH -25.3 kJ/mol
  broken: H-C in C=NCCCO 423.3, C-Cl in CCl 349.7
  formed: H-C in C 438.0, C-Cl in C=NCC(Cl)CO 360.3

Nc1cnc(C(F)(F)F)nc1 + [H][H] -> N + FC(F)(F)c1ncccn1: ΔH -47.3 kJ/mol
  broken: N-C in Nc1cnc(C(F)(F)F)nc1 447.4, H-H in [H][H] 435.4
  formed: N-H in N 448.6, C-H in FC(F)(F)c1ncccn1 481.5

CC#CC(C#N)Cc1ccncc1 + C -> Cc1ccncc1 + CC#CC(C)C#N: ΔH 8.8 kJ/mol
  broken: C-C in CC#CC(C#N)Cc1ccncc1 438.7, C-H in C 438.0
  formed: C-C in Cc1ccncc1 432.1, C-H in CC#CC(C)C#N 435.8